# Geometry and vibrations, calculated (gas phase, Å, at the energy minimum)

## C=CC[C@H]1C(=O)NC(=O)[C@H]1N(C)C, C9H14N2O2

Harmonic vibrations (cm^-1): 50, 64, 81, 116, 140, 170, 176, 203, 254, 285, 290, 322, 380, 392, 411, 435, 486, 549, 615, 632, 662, 673, 738, 747, 832, 868, 914, 940, 941, 973, 1001, 1033, 1061, 1076, 1124, 1137, 1159, 1194, 1198, 1210, 1248, 1262, 1287, 1310, 1312, 1334, 1352, 1368, 1380, 1395, 1448, 1458, 1477, 1486, 1492, 1506, 1515, 1529, 1694, 1795, 1838, 2967, 2997, 3029, 3061, 3084, 3084, 3105, 3110, 3123, 3129, 3142, 3159, 3235, 3617
Zero-point energy: 142.8 kcal/mol
Entropy at 298.15 K (vibrations below 60 cm^-1 counted as 60): 473.0 J/(mol K)
Rotational constants (GHz): 1.008, 0.697, 0.502

27
C9H14N2O2
C -0.8908 -3.4304 -1.2850
C -0.9083 -2.2233 -0.7219
C -0.5309 -0.9614 -1.4344
C 0.7476 -0.3645 -0.8598
C 1.2899 0.8287 -1.6275
O 1.2271 1.0479 -2.8094
N 1.9348 1.6384 -0.7010
C 1.7281 1.2686 0.6163
O 2.1921 1.8317 1.5766
C 0.7281 0.1038 0.6063
N -0.5881 0.5218 1.0743
C -1.0509 1.7758 0.4956
C -0.6521 0.5875 2.5292
H -0.6115 -3.5613 -2.3225
H -1.1612 -4.3153 -0.7274
H -1.1978 -2.1152 0.3173
H -1.3434 -0.2392 -1.3548
H -0.3668 -1.1580 -2.4939
H 1.5362 -1.1193 -0.9441
H 2.4511 2.4631 -0.9632
H 1.0800 -0.6744 1.2800
H -1.0040 1.7422 -0.5917
H -0.4730 2.6443 0.8414
H -2.0903 1.9254 0.7808
H -0.3645 -0.3755 2.9487
H -0.0013 1.3621 2.9499
H -1.6803 0.7964 2.8204

## C#CCCC(=O)O[C@H](C=C)C(=C)C, C11H14O2

Harmonic vibrations (cm^-1): 32, 35, 44, 55, 79, 89, 99, 162, 175, 189, 242, 284, 317, 334, 348, 396, 471, 495, 544, 590, 604, 646, 654, 675, 717, 741, 787, 855, 934, 936, 948, 954, 977, 1000, 1018, 1040, 1045, 1046, 1075, 1084, 1133, 1194, 1207, 1305, 1314, 1320, 1322, 1325, 1366, 1415, 1417, 1452, 1460, 1469, 1485, 1487, 1503, 1695, 1708, 1796, 2178, 3040, 3061, 3070, 3087, 3100, 3103, 3120, 3134, 3146, 3156, 3168, 3237, 3255, 3464
Zero-point energy: 139.2 kcal/mol
Entropy at 298.15 K (vibrations below 60 cm^-1 counted as 60): 518.2 J/(mol K)
Rotational constants (GHz): 1.424, 0.365, 0.335

27
C11H14O2
C -4.2326 -0.3261 -3.6224
C -3.0652 -0.3004 -3.3244
C -1.6586 -0.2697 -2.9309
C -1.5029 -0.3001 -1.4147
C -0.0551 -0.2467 -1.0062
O 0.8657 -0.0424 -1.7534
O 0.0695 -0.4553 0.3180
C 1.4041 -0.3388 0.8536
C 1.5457 -1.3059 1.9884
C 0.5946 -2.1165 2.4439
C 1.6401 1.0884 1.2864
C 2.6124 1.8007 0.7166
C 0.7407 1.6264 2.3574
H -5.2579 -0.3452 -3.8962
H -1.1823 0.6248 -3.3295
H -1.1356 -1.1186 -3.3708
H -1.9573 -1.1935 -0.9881
H -2.0103 0.5511 -0.9587
H 2.1111 -0.5888 0.0634
H 2.5274 -1.3021 2.4480
H 0.7924 -2.7852 3.2685
H -0.3909 -2.1306 2.0034
H 2.8090 2.8204 1.0184
H 3.2244 1.3823 -0.0702
H 0.9566 2.6742 2.5527
H -0.3049 1.5334 2.0627
H 0.8600 1.0643 3.2841